**Calculated geometry of Cc1cccc(O[C@]2(N(C)C)CC[C@@H]3CCNC[C@H]3C2)c1, C18H28N2O (gas phase, Å, at the energy minimum)**

49
Cc1cccc(O[C@]2(N(C)C)CC[C@@H]3CCNC[C@H]3C2)c1
H -3.0933 -0.7430 -4.1949
C -2.5300 1.8926 -3.7936
H -0.7328 0.8169 3.0109
C -2.3637 0.7496 -2.8316
H -2.2744 1.5909 -4.8082
C 2.8434 2.1341 0.3089
H 2.7814 0.4174 1.6042
H -3.5634 2.2416 -3.8040
H -1.2407 -3.4387 2.9579
H 0.1718 -3.2038 1.9420
C -1.8701 0.9693 -1.5510
C -2.7167 -0.5502 -3.1990
H -2.8684 -2.5939 -2.5799
C 2.6971 -0.5842 -0.8981
C 0.1033 0.3885 2.4586
H 2.8211 1.8408 -1.8393
O -1.2880 0.2938 0.6015
H 0.0315 -2.3359 3.4862
H -1.8979 2.7340 -3.5164
C 3.5066 1.6798 -0.9938
H 1.3609 2.1280 2.6561
H 4.4038 2.2644 -1.1915
C -0.4419 -0.5594 1.3857
N -1.2561 -1.6573 1.9112
H 0.3533 -1.7822 -0.2086
C -0.5220 -2.6991 2.6084
C -2.5867 -1.5909 -2.2900
H -2.8904 -0.3907 2.2129
C 0.9510 1.5046 1.8576
H 0.3045 2.1451 1.2535
C 0.7209 -1.0916 0.5523
H -2.0249 -2.1714 -0.2844
H 0.8998 0.5982 -0.7529
C -2.3796 -1.2052 2.7191
H 2.9722 -1.5538 -0.4767
H 4.5234 0.0090 -1.5841
H -3.0775 -2.0337 2.8345
H -1.5764 1.9625 -1.2356
H 2.1518 2.9535 0.0973
C 2.0814 0.9825 0.9793
N 3.8785 0.2783 -0.8549
C 1.5451 0.0236 -0.0808
H -2.0851 -0.8694 3.7223
H 1.3840 -1.6558 1.2111
C -1.7390 -0.0776 -0.6380
H 0.6991 -0.1991 3.1617
H 2.3438 -0.7593 -1.9235
C -2.1068 -1.3704 -1.0010
H 3.5963 2.5175 0.9986

Rotational constants (GHz): 0.353, 0.272, 0.190